**Computed geometry (gas phase, Å, at the energy minimum)**

CN(c1ccc2cn[nH]c2n1)c1cccs1, C11H10N4S:

26
CN(c1ccc2cn[nH]c2n1)c1cccs1
C 2.17 -0.70 -1.11
N 1.23 0.09 -0.32
C -0.12 -0.17 -0.45
C -1.06 0.52 0.38
C -2.40 0.30 0.22
C -2.81 -0.61 -0.77
C -4.01 -1.15 -1.30
N -3.76 -2.01 -2.27
N -2.41 -2.04 -2.39
C -1.79 -1.22 -1.51
N -0.47 -1.04 -1.39
C 1.72 0.66 0.87
C 2.21 1.92 1.04
C 2.66 2.16 2.36
C 2.51 1.07 3.17
S 1.82 -0.25 2.34
H 1.87 -0.69 -2.15
H 2.20 -1.75 -0.78
H 3.15 -0.26 -0.99
H -0.69 1.22 1.12
H -3.12 0.82 0.85
H -5.03 -0.95 -1.01
H -1.98 -2.64 -3.07
H 2.23 2.64 0.23
H 3.08 3.10 2.70
H 2.76 0.98 4.22

Rotational constants (GHz): 1.391, 0.259, 0.240

O=S(=O)(NC1CCSCC1)c1cnccn1, C9H13N3O2S2:

29
O=S(=O)(NC1CCSCC1)c1cnccn1
O 1.41 -2.33 -0.49
S 0.29 -2.24 0.39
O -0.32 -3.39 0.97
N -0.87 -1.39 -0.35
C -0.52 -0.11 -0.99
C -1.62 0.89 -0.69
C -1.31 2.26 -1.28
S -1.16 2.23 -3.08
C 0.11 0.95 -3.18
C -0.30 -0.33 -2.48
C 0.83 -1.20 1.74
C 2.18 -1.08 2.05
N 2.59 -0.35 3.08
C 1.64 0.26 3.79
C 0.29 0.15 3.46
N -0.13 -0.59 2.43
H -1.71 -1.38 0.21
H 0.41 0.26 -0.55
H -1.74 0.98 0.39
H -2.57 0.53 -1.11
H -0.39 2.66 -0.85
H -2.11 2.97 -1.06
H 0.27 0.78 -4.24
H 1.04 1.35 -2.77
H 0.48 -1.08 -2.60
H -1.21 -0.72 -2.92
H 2.93 -1.58 1.45
H 1.95 0.85 4.63
H -0.47 0.66 4.04

Rotational constants (GHz): 0.721, 0.272, 0.233

CS(=O)(=O)c1cccc(CCC(F)(F)F)c1, C10H11F3O2S:

27
CS(=O)(=O)c1cccc(CCC(F)(F)F)c1
C 3.57 0.05 1.95
S 3.23 0.20 0.22
O 4.06 1.25 -0.30
O 3.26 -1.11 -0.35
C 1.55 0.76 0.19
C 1.29 2.13 0.21
C -0.03 2.55 0.20
C -1.06 1.62 0.18
C -0.80 0.25 0.15
C -1.92 -0.74 0.07
C -2.24 -1.08 -1.39
C -3.37 -2.06 -1.51
F -4.50 -1.59 -0.97
F -3.10 -3.22 -0.89
F -3.63 -2.35 -2.79
C 0.53 -0.17 0.16
H 4.60 -0.30 2.01
H 2.90 -0.68 2.38
H 3.47 1.02 2.42
H 2.12 2.83 0.20
H -0.25 3.61 0.21
H -2.09 1.96 0.18
H -1.65 -1.66 0.60
H -2.81 -0.34 0.55
H -1.37 -1.52 -1.88
H -2.52 -0.19 -1.94
H 0.77 -1.23 0.13

Rotational constants (GHz): 0.995, 0.190, 0.173